Reaction enthalpies from bond strengths, computed (gas phase, 298.15 K, bond dissociation enthalpies in kJ/mol, machine-learned potential, ±2 kJ/mol)

COC(=O)CNCC(C)=O + chlorine (ClCl) → CC(=O)CCl + COC(=O)CNCl
Broken: C-N in COC(=O)CNCC(C)=O 324.7, Cl-Cl in chlorine (ClCl) 242.0
Formed: C-Cl in CC(=O)CCl 318.9, N-Cl in COC(=O)CNCl 247.3
ΔH = 566.7 - 566.2 = 0.5 kJ/mol